Electron affinities of radicals, calculated (gas phase, 298.15 K, ±0.02 eV):

radical	anion	electron affinity (eV)
[CH2]C(=O)OC=CCCC	[CH2-]C(=O)OC=CCCC	2.131
[C]#CC1CCN(O)CC1	[C-]#CC1CCN(O)CC1	3.106
C#CC1CCN([O])CC1	C#CC1CCN([O-])CC1	0.743
CC#C[C](O)C(=O)CO	CC#C[C-](O)C(=O)CO	1.929
CC#CC([O])C(=O)CO	CC#CC([O-])C(=O)CO	3.120
CC#CC(O)C(=O)[CH]O	CC#CC(O)C(=O)[CH-]O	1.901
[CH2]S(=O)NC(N)=O	[CH2-]S(=O)NC(N)=O	2.563
CS(=O)[N]C(N)=O	CS(=O)[N-]C(N)=O	3.034
CS(=O)NC([NH])=O	CS(=O)NC([NH-])=O	3.347
C=C[C](Cl)C=O	C=C[C-](Cl)C=O	2.168
NCCCCCC[O]	NCCCCCC[O-]	2.157
[CH2]S(=O)CO[N+](=O)[O-]	[CH2-]S(=O)CO[N+](=O)[O-]	2.376
CONC(Cl)C([O])=O	CONC(Cl)C(=O)[O-]	4.076
C1CC2COCC2C[N]1	C1CC2COCC2C[N-]1	1.034
CC[CH]C(=O)SCN	CC[CH-]C(=O)SCN	2.095